# Bond lengths and angles, computed (isolated molecules, atoms numbered as in the SMILES, hydrogens last)

## CC(C)CC(=O)O/N=C\c1ccc([N+](=O)[O-])cc1

bond: length (Å)
C1-C2: 1.524
C2-C3: 1.524
C2-C4: 1.524
C4-C5: 1.502
C5=O6: 1.195
C5-O7: 1.384
O7-N8: 1.399
N8=C9: 1.282
C9-C10: 1.468
C10:C11: 1.402
C11:C12: 1.385
C12:C13: 1.385
C13-N14: 1.470
N14=O15: 1.222
N14-O16: 1.221
C13:C17: 1.385
C17:C18: 1.388
C18:C10: 1.402

angle: value (degrees)
C1-C2-C3: 110.7
C1-C2-C4: 111.2
C3-C2-C4: 109.3
C2-C4-C5: 112.8
C4-C5-O6: 126.4
C4-C5-O7: 117.8
O6-C5-O7: 115.8
C5-O7-N8: 114.0
O7-N8-C9: 112.2
N8-C9-C10: 133.4
C9-C10-C11: 115.1
C9-C10-C18: 125.9
C11-C10-C18: 119.0
C10-C11-C12: 121.4

## CCO[C@](OC)(C(N)=O)N(C)c1cncc2ncsc12

bond: length (Å)
C1-C2: 1.508
C2-O3: 1.432
O3-C4: 1.399
C4-O5: 1.384
O5-C6: 1.422
C4-C7: 1.552
C7-N8: 1.345
C7=O9: 1.218
C4-N10: 1.458
N10-C11: 1.465
N10-C12: 1.421
C12:C13: 1.392
C13:N14: 1.343
N14:C15: 1.325
C15:C16: 1.396
C16:N17: 1.383
N17:C18: 1.291
C18:S19: 1.737
S19:C20: 1.729
C20:C12: 1.406
C20:C16: 1.407

angle: value (degrees)
C1-C2-O3: 107.3
C2-O3-C4: 114.8
O3-C4-O5: 112.2
O3-C4-C7: 106.8
O3-C4-N10: 111.2
O5-C4-C7: 111.0
O5-C4-N10: 105.7
C7-C4-N10: 109.9
C4-O5-C6: 114.2
C4-C7-N8: 115.9
C4-C7-O9: 119.6
N8-C7-O9: 124.4
C4-N10-C11: 115.8
C4-N10-C12: 114.2

## O=C(O)C=C=CF

bond: length (Å)
O1=C2: 1.198
C2-O3: 1.343
C2-C4: 1.495
C4=C5: 1.310
C5=C6: 1.306
C6-F7: 1.340

angle: value (degrees)
O1-C2-O3: 121.6
O1-C2-C4: 121.8
O3-C2-C4: 116.6
C2-C4-C5: 123.0
C4-C5-C6: 176.7
C5-C6-F7: 121.9

## C[C@H](CBr)CCN

bond: length (Å)
C1-C2: 1.522
C2-C3: 1.516
C3-Br4: 1.957
C2-C5: 1.527
C5-C6: 1.520
C6-N7: 1.464

angle: value (degrees)
C1-C2-C3: 112.1
C1-C2-C5: 110.7
C3-C2-C5: 113.3
C2-C3-Br4: 113.1
C2-C5-C6: 114.9
C5-C6-N7: 110.8